Geometry, calculated (gas phase, Å, at the energy minimum):

COC(=O)Cc1cccc(SC)c1, C10H12O2S:

25
COC(=O)Cc1cccc(SC)c1
H 0.3004 1.5760 -2.3333
H 1.3350 -2.0190 2.2092
O 2.1287 1.3764 0.3170
S -0.6418 -3.1939 1.4752
C 1.1146 -2.9979 1.7903
H 0.7806 3.1121 1.7635
H -3.6551 -0.7192 -1.3704
H 1.6979 -3.1610 0.8873
C 0.7133 0.9148 -1.5759
H 1.3678 -3.7632 2.5198
C 0.9691 3.6643 0.8466
C -2.2916 -1.7951 -0.1281
H -3.0442 -2.4773 0.2439
C -0.9683 -1.9147 0.3152
O 0.5783 2.8832 -0.2883
C -0.3512 -0.0381 -1.0821
H 1.0223 -1.0975 0.1632
H 0.3616 4.5604 0.8056
H -1.9369 0.8544 -2.2147
C 1.2447 1.7282 -0.4233
H 1.5505 0.3606 -1.9961
H 2.0258 3.9105 0.7901
C -1.6657 0.0782 -1.5124
C -2.6315 -0.8061 -1.0343
C -0.0041 -1.0362 -0.1679

Rotational constants (GHz): 1.064, 0.420, 0.337

COC(=O)c1cccc(CC(C)(C)C)c1, C13H18O2:

33
COC(=O)c1cccc(CC(C)(C)C)c1
C 2.9171 1.9427 1.9122
H -5.5095 -2.6076 -1.6187
C 1.2129 -1.0540 -1.2928
C 2.3590 1.9530 -0.5130
C 1.8847 1.5172 0.8706
O -3.6455 -2.0261 -1.1305
C -0.5507 -0.8036 0.3041
H 3.0419 3.0262 1.9091
C 0.5496 2.1862 1.1848
H -1.7226 -2.1813 -2.5658
H -0.9183 -0.5112 1.2783
H 0.6624 3.2711 1.1780
C 1.7567 -0.0199 0.9451
C -1.0198 -1.7542 -1.8675
O -3.2846 -1.1769 0.9134
H 1.6337 1.6903 -1.2829
H 3.3115 1.4837 -0.7666
H 2.2555 -0.9476 -1.5635
H 2.7490 -0.4488 0.7839
C 0.3192 -1.6048 -2.2043
C 0.7913 -0.6376 -0.0280
C -5.0177 -2.1760 -0.7549
H 3.8882 1.4903 1.7052
H -5.4493 -1.2096 -0.5089
H 0.6687 -1.9221 -3.1766
H -0.2121 1.9219 0.4516
H -5.1043 -2.8329 0.1065
H 1.4563 -0.2843 1.9619
H 0.1874 1.8920 2.1715
H 2.6085 1.6404 2.9140
H 2.4997 3.0342 -0.5387
C -1.4521 -1.3537 -0.6047
C -2.8668 -1.4971 -0.1728

Rotational constants (GHz): 1.244, 0.299, 0.260

COC(=O)c1cccc(C[Si](C)(C)C)c1, C12H18O2Si:

33
COC(=O)c1cccc(C[Si](C)(C)C)c1
C 0.8436 -0.5245 -0.6055
C -0.2002 -2.7173 -0.6145
H 0.4792 -1.6918 -2.3690
H -1.2790 -1.6838 5.2166
C 0.0187 -1.4612 2.9427
H 0.3471 -2.3641 5.3756
C 0.3803 -1.6508 -1.2915
O 0.3703 -0.5030 3.5869
H -0.7779 -3.5074 1.3026
H -0.0299 3.0181 0.3838
C 0.1239 -1.5658 1.4639
H 1.0488 0.3513 1.3538
C -0.7418 2.5467 -0.2954
C -0.3329 -2.6832 0.7675
H 1.6790 3.8072 -2.1007
H -1.6437 0.2598 -2.4424
H 2.1657 1.1526 -0.7245
H -1.4992 3.2895 -0.5510
C 1.4197 0.6469 -1.3420
C -0.6304 -2.5048 4.9223
H -1.0575 -3.4564 5.2167
C -1.1464 1.0870 -2.9501
H 1.9286 0.3123 -2.2493
C 0.9411 3.3148 -2.7355
H -0.6750 0.6933 -3.8522
H 0.2143 4.0674 -3.0450
O -0.5144 -2.5616 3.4980
H -1.2347 1.7395 0.2479
Si 0.1030 1.9103 -1.8325
C 0.7043 -0.4996 0.7810
H -1.9131 1.7986 -3.2603
H 1.4537 2.9597 -3.6307
H -0.5452 -3.5799 -1.1671

Rotational constants (GHz): 1.068, 0.259, 0.229

COCCc1cccc(C(C)(C)C)c1, C13H20O:

34
COCCc1cccc(C(C)(C)C)c1
C -1.7838 -1.5601 -0.4049
C 0.2546 -1.7211 -1.8790
C -0.4170 0.0962 1.4081
H -0.1545 -2.6798 -2.1986
H 1.1213 0.6186 -5.0113
H -1.3363 2.0167 3.2464
H -0.9572 -0.5722 -3.2456
C 1.5867 0.2207 2.8917
H 1.4169 2.8813 2.2875
O 0.7805 -1.2323 -4.1444
H -2.3107 -2.2025 -1.0988
H 0.5235 0.2446 -2.7246
H 1.4825 1.9813 0.7713
H -0.8175 0.5825 4.1438
H 2.1583 0.8507 3.5750
C -1.7523 -0.2446 1.6183
H -2.2799 0.1226 2.4856
H 2.2484 -0.0853 2.0825
C 0.3693 0.9879 2.3637
H 1.3174 -1.8661 -1.6833
H 1.2509 -0.1713 0.0757
C -2.4286 -1.0662 0.7191
C -0.4475 -1.2360 -0.6412
C 0.8450 2.2387 1.6163
H -0.0048 2.8073 1.2377
C 0.2118 -0.4132 0.2668
C 0.6805 -0.3564 -5.2418
H 0.1379 2.0616 4.2107
C 0.1047 -0.7276 -3.0157
C -0.4696 1.4338 3.5585
H -0.3633 -0.2059 -5.5341
H -3.4629 -1.3221 0.9040
H 1.2218 -0.8069 -6.0687
H 1.2740 -0.6747 3.4292

Rotational constants (GHz): 1.211, 0.319, 0.279